Calculated bonds broken and formed (isolated molecules, 298.15 K, bond dissociation enthalpies in kJ/mol, machine-learned potential, ±2 kJ/mol)

C=CC=C(CN)C(=O)CCl + ammonia (N) → NC(=O)CCl + C=CC=CCN; broken C-C in C=CC=C(CN)C(=O)CCl 393, N-H in ammonia (N) 449; formed C-N in NC(=O)CCl 420, C-H in C=CC=CCN 455; ΔH 842 - 875 = -33 kJ/mol

C=CC=C(CN)C(=O)COC + hydrogen bromide (Br) → COCC(=O)Br + C=CC=CCN; broken C-C in C=CC=C(CN)C(=O)COC 391, Br-H in hydrogen bromide (Br) 365; formed C-Br in COCC(=O)Br 290, C-H in C=CC=CCN 455; ΔH 756 - 745 = 11 kJ/mol